# Enthalpies of isomers, computed (isolated molecules, 298.15 K)

## C4H7N3O2 (±0.4 kcal/mol)

isomer: enthalpy above the lowest of these (kcal/mol)
- C[C@H](O)CC(=O)N=[N+]=[N-]: 0.0
- N#CC[C@H](N)C[N+](=O)[O-]: 35.5
- [N-]=[N+]=CCCC[N+](=O)[O-]: 69.5

## C9H12O5 (±0.2 kcal/mol)

- COC(=O)C/C=C/C(=O)CC(=O)OC: 0.0
- COC(=O)C/C=C\C(=O)CC(=O)OC: 1.4

## C6H9ClOS (±0.19 kcal/mol)

- C=C[C@H](Cl)S/C=C\CO: 0.0
- C=C[C@H](Cl)S/C=C/CO: 0.3

## C11H10ClF3O (±0.3 kcal/mol)

- FC(F)(F)O[C@H]1CC[C@@H]1c1ccc(Cl)cc1: 0.0
- FC(F)(F)O[C@H]1CC[C@H]1c1ccc(Cl)cc1: 2.2

## C6H10N2O5 (±0.6 kcal/mol)

- CC(=O)NC[C@H](OC(C)=O)[N+](=O)[O-]: 0.0
- CC(=O)N[C@H]1CO[C@@H](O[N+](=O)[O-])C1: 38.6

## C9H7NS (±0.5 kcal/mol)

- Sc1ccc2cccnc2c1: 0.0
- CC(=S)c1ccc(C#N)cc1: 16.6
- N#Cc1ccc(CC=S)cc1: 23.0

## C4H9NO3Si (±0.4 kcal/mol)

- CC(=O)N[SiH2]OCC=O: 0.0
- NC(=O)C[SiH2]CC(=O)O: 6.9
- COC(=O)C[SiH2]C(N)=O: 27.5
- COC(=O)[SiH2]CC(N)=O: 27.7
- C=C(C)[SiH2]OC[N+](=O)[O-]: 97.2
- CC(=O)C[SiH2]C[N+](=O)[O-]: 99.6

## C10H22O2Si (±0.6 kcal/mol)

- CC(C)(C)[C@H](C[Si](C)(C)C)C(=O)O: 0.0
- CC(=O)O[C@H](C[Si](C)(C)C)C(C)C: 5.7
- CC(C)(C)CC(=O)OC[Si](C)(C)C: 10.8
- C[Si](C)(C)CO[C@H]1CCCOCC1: 44.4
- C[Si](C)(C)COCOCC1CCC1: 59.2
- C=CCCC(OC)(OC)[Si](C)(C)C: 61.1